# Reaction energies, computed (gas phase, 298.15 K, ±0.6 kcal/mol)

reaction                                                       type                                           reaction enthalpy (kcal/mol)
C=CCC(C)=CB(O)O + hydrogen bromide (Br) → CC(=CB(O)O)CC(C)Br   addition of hydrogen bromide to the C=C bond   -19.2
C=CCC(C)=CB(O)O + hydrogen chloride (Cl) → C=CCC(C)(Cl)CB(O)O  addition of hydrogen chloride to the C=C bond  -16.7
C=CCC(C)=CB(O)O + water (O) → CC(=CB(O)O)CCCO                  addition of water to the C=C bond              -8.1
C=CCC(C)=CB(O)O + methane (C) → 1-butene (C=CCC) + CC=CB(O)O   exchange of groups with methane                5.0